# Geometry (calculated, gas phase, Å, at the energy minimum)

## FC(F)(F)[C@H]1CCN(Cc2ccccc2)C1, C12H14F3N

Rotational constants (GHz): 1.106, 0.250, 0.232

30
FC(F)(F)[C@H]1CCN(Cc2ccccc2)C1
C 0.264 -1.395 0.564
H 2.129 0.881 4.185
H -2.021 -0.663 -2.851
H -0.565 -0.876 -3.819
C 0.173 -0.562 1.815
H 0.621 -1.905 -2.005
C -0.935 -0.636 -2.824
F 1.000 2.540 -2.798
H -1.018 -2.482 -1.632
C 0.507 1.395 -3.291
C -0.406 -1.590 -1.759
C -0.459 0.751 -2.336
N -0.427 -0.774 -0.552
F 1.556 0.605 -3.567
H -1.965 -0.450 1.760
H 1.325 -1.572 0.321
C -1.074 -0.163 2.300
C 1.319 -0.177 2.502
C 0.179 0.485 -0.966
C 1.229 0.588 3.661
H -2.137 0.907 3.822
C -1.167 0.603 3.454
F -0.077 1.687 -4.461
H -0.017 1.272 -0.243
H 2.290 -0.475 2.126
H 1.271 0.380 -1.071
C -0.014 0.980 4.140
H -1.295 1.441 -2.244
H -0.087 1.577 5.038
H -0.197 -2.371 0.734

## OCC1=C[C@H]1O, C4H6O2

Rotational constants (GHz): 9.739, 1.970, 1.791

12
OCC1=C[C@H]1O
H -1.644 -1.381 -0.063
H -0.091 -1.900 -0.696
C 0.006 1.308 -0.714
H 1.700 0.918 -1.555
H -0.849 1.933 -0.940
C -0.564 -1.348 0.114
H 0.972 1.457 1.537
C -0.117 0.060 0.077
O 0.910 1.411 -1.789
C 0.464 1.069 0.672
H -0.571 -1.512 2.045
O -0.215 -2.015 1.310